## Bond dissociation enthalpies of Clc1nc(Br)ns1, calculated (isolated molecules, 298.15 K, machine-learned potential, ±1.8 kJ/mol)

bond  radicals formed     bond dissociation enthalpy (kJ/mol)
C-Br  Clc1n[c]ns1 + [Br]  334.8
C-Cl  [Cl] + Brc1n[c]sn1  394.1